Computed isomers of C14H19N3O2 (isolated molecules, 298.15 K, ±0.013 eV)

isomer: enthalpy above the lowest of these (eV)
O=C(C[C@H]1CC[C@H]2NCCC[C@H]12)c1cncnc1O: 0.084
O=C(C[C@H]1CC[C@@H]2NCCC[C@@H]12)c1cncnc1O: 0.158
O=C(C[C@H]1CC[C@H]2NCCC[C@@H]12)c1cncnc1O: 0.136
O=C(C[C@H]1CC[C@@H]2NCCC[C@H]12)c1cncnc1O: 0.000